Electron affinities of radicals, calculated (isolated molecules, 298.15 K, ±2 kJ/mol):

{"radical": "COCNC(=O)N[CH]C=O", "anion": "COCNC(=O)N[CH-]C=O", "electron_affinity_kj_per_mol": 175.1}
{"radical": "CS(=O)(=O)CNC(=O)N[CH]C(N)=O", "anion": "CS(=O)(=O)CNC(=O)N[CH-]C(N)=O", "electron_affinity_kj_per_mol": 194.3}
{"radical": "CS(=O)(=O)[CH]NC(=O)NCN", "anion": "CS(=O)(=O)[CH-]NC(=O)NCN", "electron_affinity_kj_per_mol": 212.8}
{"radical": "[CH2]C(=O)OCNC(=O)NCOC", "anion": "[CH2-]C(=O)OCNC(=O)NCOC", "electron_affinity_kj_per_mol": 217.4}
{"radical": "CS(=O)(=O)[CH]NC(=O)NCC(=O)O", "anion": "CS(=O)(=O)[CH-]NC(=O)NCC(=O)O", "electron_affinity_kj_per_mol": 219.8}
{"radical": "CS(=O)(=O)CNC(=O)N[CH]C#N", "anion": "CS(=O)(=O)CNC(=O)N[CH-]C#N", "electron_affinity_kj_per_mol": 226.2}
{"radical": "CS(=O)(=O)[CH]NC(=O)NCO", "anion": "CS(=O)(=O)[CH-]NC(=O)NCO", "electron_affinity_kj_per_mol": 233.1}
{"radical": "CS(=O)(=O)CNC(=O)N[CH]C(=O)O", "anion": "CS(=O)(=O)CNC(=O)N[CH-]C(=O)O", "electron_affinity_kj_per_mol": 234.8}
{"radical": "[CH2]S(=O)(=O)CNC(=O)NCN", "anion": "[CH2-]S(=O)(=O)CNC(=O)NCN", "electron_affinity_kj_per_mol": 244.0}
{"radical": "CS(=O)(=O)[CH]NC(=O)NCCl", "anion": "CS(=O)(=O)[CH-]NC(=O)NCCl", "electron_affinity_kj_per_mol": 247.9}
{"radical": "CS(=O)(=O)[CH]NC(=O)NCC(N)=O", "anion": "CS(=O)(=O)[CH-]NC(=O)NCC(N)=O", "electron_affinity_kj_per_mol": 249.6}
{"radical": "CS(=O)(=O)[CH]NC(=O)NCCO", "anion": "CS(=O)(=O)[CH-]NC(=O)NCCO", "electron_affinity_kj_per_mol": 253.8}
{"radical": "COC[N]C(=O)NCC1CC1", "anion": "COC[N-]C(=O)NCC1CC1", "electron_affinity_kj_per_mol": 256.1}
{"radical": "CS(=O)(=O)[CH]NC(=O)NCC#N", "anion": "CS(=O)(=O)[CH-]NC(=O)NCC#N", "electron_affinity_kj_per_mol": 256.6}
{"radical": "COCNC(=O)[N]CC1CC1", "anion": "COCNC(=O)[N-]CC1CC1", "electron_affinity_kj_per_mol": 258.2}
{"radical": "COCNC(=O)[N]CCc1ccccc1", "anion": "COCNC(=O)[N-]CCc1ccccc1", "electron_affinity_kj_per_mol": 266.2}
{"radical": "[CH2]S(=O)(=O)CNC(=O)NCCO", "anion": "[CH2-]S(=O)(=O)CNC(=O)NCCO", "electron_affinity_kj_per_mol": 269.8}
{"radical": "COC[N]C(=O)NCCc1ccccc1", "anion": "COC[N-]C(=O)NCCc1ccccc1", "electron_affinity_kj_per_mol": 270.0}
{"radical": "[CH2]S(=O)(=O)CNC(=O)NCO", "anion": "[CH2-]S(=O)(=O)CNC(=O)NCO", "electron_affinity_kj_per_mol": 272.7}
{"radical": "[CH2]S(=O)(=O)CNC(=O)NCCl", "anion": "[CH2-]S(=O)(=O)CNC(=O)NCCl", "electron_affinity_kj_per_mol": 278.8}
{"radical": "COC[N]C(=O)NCC=O", "anion": "COC[N-]C(=O)NCC=O", "electron_affinity_kj_per_mol": 280.9}
{"radical": "COC[N]C(=O)NCF", "anion": "COC[N-]C(=O)NCF", "electron_affinity_kj_per_mol": 284.5}
{"radical": "[CH2]S(=O)(=O)CNC(=O)NCC(N)=O", "anion": "[CH2-]S(=O)(=O)CNC(=O)NCC(N)=O", "electron_affinity_kj_per_mol": 285.9}
{"radical": "COC[N]C(=O)NCOC(C)=O", "anion": "COC[N-]C(=O)NCOC(C)=O", "electron_affinity_kj_per_mol": 286.7}
{"radical": "[CH2]S(=O)(=O)CNC(=O)NCC#N", "anion": "[CH2-]S(=O)(=O)CNC(=O)NCC#N", "electron_affinity_kj_per_mol": 290.2}
{"radical": "COCNC(=O)[N]COC(C)=O", "anion": "COCNC(=O)[N-]COC(C)=O", "electron_affinity_kj_per_mol": 293.0}
{"radical": "COCNC(=O)[N]CF", "anion": "COCNC(=O)[N-]CF", "electron_affinity_kj_per_mol": 295.5}
{"radical": "[CH2]S(=O)(=O)CNC(=O)NCC(=O)O", "anion": "[CH2-]S(=O)(=O)CNC(=O)NCC(=O)O", "electron_affinity_kj_per_mol": 296.0}
{"radical": "COCNC(=O)[N]CC=O", "anion": "COCNC(=O)[N-]CC=O", "electron_affinity_kj_per_mol": 298.1}
{"radical": "CS(=O)(=O)CNC(=O)[N]CN", "anion": "CS(=O)(=O)CNC(=O)[N-]CN", "electron_affinity_kj_per_mol": 311.3}
{"radical": "CS(=O)(=O)CNC(=O)NC[O]", "anion": "CS(=O)(=O)CNC(=O)NC[O-]", "electron_affinity_kj_per_mol": 324.6}
{"radical": "CS(=O)(=O)CNC(=O)[N]CO", "anion": "CS(=O)(=O)CNC(=O)[N-]CO", "electron_affinity_kj_per_mol": 331.3}
{"radical": "CS(=O)(=O)C[N]C(=O)NCN", "anion": "CS(=O)(=O)C[N-]C(=O)NCN", "electron_affinity_kj_per_mol": 333.6}
{"radical": "CS(=O)(=O)CNC(=O)[N]CCO", "anion": "CS(=O)(=O)CNC(=O)[N-]CCO", "electron_affinity_kj_per_mol": 335.2}
{"radical": "CS(=O)(=O)C[N]C(=O)NCCO", "anion": "CS(=O)(=O)C[N-]C(=O)NCCO", "electron_affinity_kj_per_mol": 350.4}
{"radical": "CS(=O)(=O)C[N]C(=O)NCO", "anion": "CS(=O)(=O)C[N-]C(=O)NCO", "electron_affinity_kj_per_mol": 351.2}
{"radical": "CS(=O)(=O)CNC(=O)[N]CC(=O)O", "anion": "CS(=O)(=O)CNC(=O)[N-]CC(=O)O", "electron_affinity_kj_per_mol": 352.4}
{"radical": "CS(=O)(=O)CNC(=O)[N]CC(N)=O", "anion": "CS(=O)(=O)CNC(=O)[N-]CC(N)=O", "electron_affinity_kj_per_mol": 352.5}
{"radical": "CS(=O)(=O)CNC(=O)[N]CCl", "anion": "CS(=O)(=O)CNC(=O)[N-]CCl", "electron_affinity_kj_per_mol": 358.1}
{"radical": "CS(=O)(=O)C[N]C(=O)NCCl", "anion": "CS(=O)(=O)C[N-]C(=O)NCCl", "electron_affinity_kj_per_mol": 363.4}
{"radical": "CS(=O)(=O)C[N]C(=O)NCC(N)=O", "anion": "CS(=O)(=O)C[N-]C(=O)NCC(N)=O", "electron_affinity_kj_per_mol": 364.5}
{"radical": "CS(=O)(=O)C[N]C(=O)NCC#N", "anion": "CS(=O)(=O)C[N-]C(=O)NCC#N", "electron_affinity_kj_per_mol": 364.7}
{"radical": "CS(=O)(=O)CNC(=O)[N]CC#N", "anion": "CS(=O)(=O)CNC(=O)[N-]CC#N", "electron_affinity_kj_per_mol": 366.3}
{"radical": "CS(=O)(=O)CNC(=O)NCC([NH])=O", "anion": "CS(=O)(=O)CNC(=O)NCC([NH-])=O", "electron_affinity_kj_per_mol": 373.9}
{"radical": "CS(=O)(=O)C[N]C(=O)NCC(=O)O", "anion": "CS(=O)(=O)C[N-]C(=O)NCC(=O)O", "electron_affinity_kj_per_mol": 389.8}
{"radical": "CS(=O)(=O)CNC(=O)NCC([O])=O", "anion": "CS(=O)(=O)CNC(=O)NCC(=O)[O-]", "electron_affinity_kj_per_mol": 414.2}